**Computed bonds broken and formed (isolated molecules, 298.15 K, bond dissociation enthalpies in kJ/mol, machine-learned potential, ±2 kJ/mol)**

O=C(OCO)C(O)Br + OO -> OC(O)Br + O=C(O)OCO
Broken: C-C in O=C(OCO)C(O)Br 374, O-O in OO 210
Formed: C-O in OC(O)Br 410, C-O in O=C(O)OCO 472
ΔH = 584 - 882 = -298 kJ/mol

CC(N)=CCl + ClCl -> Cl + NC(=CCl)CCl
Broken: H-C in CC(N)=CCl 385, Cl-Cl in ClCl 242
Formed: H-Cl in Cl 431, C-Cl in NC(=CCl)CCl 310
ΔH = 627 - 741 = -114 kJ/mol